Relaxed molecules: computed positions (Å); atoms in the order of the SMILES, hydrogens last

atom x y z
C1 -1.531 -2.073 -1.731
C2 -0.511 -1.257 -1.466
C3 -0.222 -0.672 -0.116
C4 1.218 -0.877 0.283
C5 1.953 0.057 0.889
C6 1.424 1.410 1.268
C7 -0.096 1.468 1.170
C8 -0.566 0.820 -0.113
O9 -1.963 1.026 -0.222
H10 -2.202 -2.401 -0.946
H11 -1.712 -2.444 -2.729
H12 0.152 -0.951 -2.270
H13 -0.880 -1.154 0.615
H14 1.657 -1.839 0.049
H15 2.987 -0.161 1.127
H16 1.875 2.166 0.617
H17 1.746 1.657 2.281
H18 -0.550 0.936 2.009
H19 -0.451 2.498 1.205
H20 -0.049 1.294 -0.959
H21 -2.279 0.497 -0.960

Bonds of each atom but hydrogen, with their lengths:
C1: C2 1.333, H10 1.084, H11 1.080
C2: C1 1.333, C3 1.499, H12 1.086
C3: C2 1.499, C4 1.508, C8 1.531, H13 1.095
C4: C3 1.508, C5 1.334, H14 1.083
C5: C4 1.334, C6 1.501, H15 1.083
C6: C5 1.501, C7 1.524, H16 1.095, H17 1.091
C7: C6 1.524, C8 1.512, H18 1.092, H19 1.090
C8: C3 1.531, C7 1.512, O9 1.416, H20 1.099
O9: C8 1.416, H21 0.961

Double bonds: C1=C2, C4=C5

SMILES: C=C[C@H]1C=CCC[C@@H]1O

---

atom x y z
O1 3.028 0.538 2.336
C2 1.905 0.760 2.716
C3 0.697 0.519 1.868
O4 -0.435 0.834 2.482
C5 0.788 0.030 0.608
C6 -0.412 -0.186 -0.172
O7 -1.532 0.068 0.282
C8 -0.272 -0.770 -1.556
C9 -1.419 -0.387 -2.452
F10 -1.347 0.938 -2.737
F11 -1.312 -1.057 -3.630
H12 1.685 1.159 3.718
H13 -1.157 0.642 1.835
H14 1.767 -0.185 0.209
H15 0.662 -0.458 -2.021
H16 -0.249 -1.858 -1.460
H17 -2.398 -0.588 -2.025

Bonds of each atom but hydrogen, with their lengths:
O1: C2 1.206
C2: O1 1.206, C3 1.495, H12 1.101
C3: C2 1.495, O4 1.326, C5 1.355
O4: C3 1.326, H13 0.988
C5: C3 1.355, C6 1.447, H14 1.079
C6: C5 1.447, O7 1.235, C8 1.509
O7: C6 1.235
C8: C6 1.509, C9 1.505, H15 1.089, H16 1.092
C9: C8 1.505, F10 1.357, F11 1.359, H17 1.087
F10: C9 1.357
F11: C9 1.359

Double bonds: O1=C2, C3=C5, C6=O7

C3=C5 Z: O4 and C6 on the same side

SMILES: O=C/C(O)=C/C(=O)CC(F)F

---

atom x y z
C1 2.007 -3.896 2.576
C2 1.597 -2.875 1.810
C3 2.362 -2.377 0.686
C4 2.015 -1.353 -0.126
C5 0.813 -0.558 -0.031
C6 0.548 0.445 -0.891
C7 -0.631 1.308 -0.895
C8 -1.671 1.193 0.037
C9 -2.769 2.035 -0.008
C10 -2.842 3.014 -0.995
Cl11 -4.211 4.070 -1.051
C12 -1.830 3.153 -1.933
C13 -0.735 2.300 -1.875
H14 2.946 -4.397 2.383
H15 1.415 -4.247 3.409
H16 0.651 -2.401 2.038
H17 3.301 -2.883 0.491
H18 2.692 -1.092 -0.930
H19 0.109 -0.787 0.759
H20 1.274 0.648 -1.672
H21 -1.629 0.438 0.809
H22 -3.569 1.942 0.712
H23 -1.901 3.916 -2.693
H24 0.056 2.406 -2.605

Bonds of each atom but hydrogen, with their lengths:
C1: C2 1.341, H14 1.082, H15 1.081
C2: C1 1.341, C3 1.448, H16 1.082
C3: C2 1.448, C4 1.352, H17 1.084
C4: C3 1.352, C5 1.444, H18 1.083
C5: C4 1.444, C6 1.348, H19 1.083
C6: C5 1.348, C7 1.461, H20 1.085
C7: C6 1.461, C8 1.401, C13 1.398
C8: C7 1.401, C9 1.384, H21 1.081
C9: C8 1.384, C10 1.392, H22 1.080
C10: C9 1.392, Cl11 1.730, C12 1.387
Cl11: C10 1.730
C12: C10 1.387, C13 1.389, H23 1.079
C13: C7 1.398, C12 1.389, H24 1.082

Double bonds: C1=C2, C3=C4, C5=C6
Aromatic bonds: C7:C8, C7:C13, C8:C9, C9:C10, C10:C12, C12:C13

C3=C4 Z: C2 and C5 on the same side
C5=C6 E: C4 and C7 on opposite sides

SMILES: C=C/C=C\C=C\c1ccc(Cl)cc1

---

atom x y z
O1 -0.266 -3.643 0.039
C2 -0.825 -2.989 0.883
C3 -0.118 -2.004 1.795
C4 1.381 -1.917 1.550
C5 1.514 -0.865 0.441
C6 0.465 0.197 0.792
C7 0.008 1.083 -0.328
C8 0.183 2.462 -0.271
C9 -0.240 3.285 -1.309
C10 -0.849 2.713 -2.416
Cl11 -1.382 3.725 -3.715
C12 -1.042 1.339 -2.497
C13 -0.611 0.534 -1.453
C14 -0.664 -0.617 1.430
O15 -1.801 -0.261 1.595
H16 -1.916 -3.047 1.026
H17 -0.422 -2.235 2.818
H18 1.883 -1.577 2.456
H19 1.801 -2.876 1.258
H20 2.515 -0.447 0.370
H21 1.271 -1.318 -0.520
H22 0.856 0.820 1.604
H23 0.654 2.906 0.597
H24 -0.102 4.355 -1.263
H25 -1.524 0.914 -3.365
H26 -0.768 -0.536 -1.518

Bonds of each atom but hydrogen, with their lengths:
O1: C2 1.205
C2: O1 1.205, C3 1.517, H16 1.102
C3: C2 1.517, C4 1.521, C14 1.535, H17 1.092
C4: C3 1.521, C5 1.534, H18 1.090, H19 1.087
C5: C4 1.534, C6 1.533, H20 1.087, H21 1.090
C6: C5 1.533, C7 1.499, C14 1.531, H22 1.096
C7: C6 1.499, C8 1.391, C13 1.396
C8: C7 1.391, C9 1.391, H23 1.083
C9: C8 1.391, C10 1.387, H24 1.080
C10: C9 1.387, Cl11 1.731, C12 1.390
Cl11: C10 1.731
C12: C10 1.390, C13 1.387, H25 1.080
C13: C7 1.396, C12 1.387, H26 1.083
C14: C3 1.535, C6 1.531, O15 1.203
O15: C14 1.203

Double bonds: O1=C2, C14=O15
Aromatic bonds: C7:C8, C7:C13, C8:C9, C9:C10, C10:C12, C12:C13

C6 [C@@H]: H22, C7, C14 clockwise seen from C5

SMILES: O=C[C@H]1CC[C@@H](c2ccc(Cl)cc2)C1=O

---

atom x y z
C1 -1.783 0.190 3.789
O2 -0.998 -0.752 3.050
C3 -1.271 -0.775 1.751
O4 -2.084 -0.088 1.187
O5 -0.492 -1.696 1.180
C6 -0.624 -1.782 -0.251
C7 0.182 -0.717 -0.937
C8 -0.432 0.425 -1.445
C9 0.322 1.413 -2.062
C10 1.705 1.261 -2.167
C11 2.489 2.282 -2.801
N12 3.119 3.108 -3.311
C13 2.330 0.120 -1.660
C14 1.565 -0.861 -1.048
H15 -1.632 1.193 3.401
H16 -2.837 -0.066 3.726
H17 -1.431 0.117 4.812
H18 -0.245 -2.770 -0.493
H19 -1.675 -1.712 -0.520
H20 -1.501 0.544 -1.341
H21 -0.149 2.301 -2.456
H22 3.401 0.010 -1.749
H23 2.044 -1.747 -0.653

Bonds of each atom but hydrogen, with their lengths:
C1: O2 1.432, H15 1.086, H16 1.086, H17 1.084
O2: C1 1.432, C3 1.328
C3: O2 1.328, O4 1.205, O5 1.335
O4: C3 1.205
O5: C3 1.335, C6 1.440
C6: O5 1.440, C7 1.501, H18 1.086, H19 1.087
C7: C6 1.501, C8 1.393, C14 1.395
C8: C7 1.393, C9 1.388, H20 1.081
C9: C8 1.388, C10 1.395, H21 1.080
C10: C9 1.395, C11 1.435, C13 1.396
C11: C10 1.435, N12 1.157
N12: C11 1.157
C13: C10 1.396, C14 1.386, H22 1.080
C14: C7 1.395, C13 1.386, H23 1.082

Double bond: C3=O4
Triple bond: C11#N12
Aromatic bonds: C7:C8, C7:C14, C8:C9, C9:C10, C10:C13, C13:C14

SMILES: COC(=O)OCc1ccc(C#N)cc1

---

atom x y z
C1 0.372 -0.770 2.477
N2 -0.246 0.400 1.866
C3 0.743 1.396 1.497
C4 -1.356 0.228 1.059
C5 -1.394 0.838 -0.318
C6 -0.331 0.275 -1.233
C7 0.370 1.100 -2.109
C8 1.341 0.585 -2.962
C9 1.603 -0.772 -2.916
F10 2.545 -1.278 -3.729
C11 0.930 -1.623 -2.060
C12 -0.040 -1.089 -1.219
N13 -2.430 -0.418 1.363
O14 -2.410 -0.911 2.688
H15 -0.377 -1.509 2.726
H16 0.883 -0.467 3.390
H17 1.109 -1.211 1.796
H18 1.324 1.635 2.387
H19 0.265 2.310 1.159
H20 1.430 1.044 0.720
H21 -2.388 0.640 -0.718
H22 -1.285 1.921 -0.256
H23 0.160 2.161 -2.126
H24 1.891 1.216 -3.645
H25 1.165 -2.677 -2.057
H26 -0.580 -1.740 -0.545
H27 -3.291 -1.281 2.762

Bonds of each atom but hydrogen, with their lengths:
C1: N2 1.457, H15 1.081, H16 1.089, H17 1.096
N2: C1 1.457, C3 1.451, C4 1.383
C3: N2 1.451, H18 1.089, H19 1.085, H20 1.095
C4: N2 1.383, C5 1.507, N13 1.290
C5: C4 1.507, C6 1.511, H21 1.090, H22 1.090
C6: C5 1.511, C7 1.393, C12 1.395
C7: C6 1.393, C8 1.391, H23 1.082
C8: C7 1.391, C9 1.383, H24 1.080
C9: C8 1.383, F10 1.343, C11 1.382
F10: C9 1.343
C11: C9 1.382, C12 1.390, H25 1.080
C12: C6 1.395, C11 1.390, H26 1.082
N13: C4 1.290, O14 1.414
O14: N13 1.414, H27 0.958

Double bond: C4=N13
Aromatic bonds: C6:C7, C6:C12, C7:C8, C8:C9, C9:C11, C11:C12

C4=N13 Z: N2 and O14 on the same side

SMILES: CN(C)/C(Cc1ccc(F)cc1)=N\O

---

atom x y z
O1 -2.677 -0.649 2.805
N2 -2.670 -0.130 1.701
O3 -3.303 -0.513 0.731
C4 -1.769 1.057 1.506
C5 -0.428 0.579 1.036
C6 0.555 0.229 1.960
C7 1.785 -0.237 1.517
C8 2.034 -0.362 0.155
C9 1.051 -0.028 -0.773
C10 1.309 -0.203 -2.224
C11 0.346 -0.896 -3.087
O12 0.469 0.527 -3.117
C13 -0.178 0.449 -0.327
H14 -1.714 1.549 2.471
H15 -2.258 1.682 0.767
H16 0.354 0.323 3.019
H17 2.553 -0.500 2.232
H18 2.997 -0.718 -0.189
H19 2.353 -0.225 -2.515
H20 -0.570 -1.264 -2.640
H21 0.691 -1.405 -3.976
H22 -0.933 0.730 -1.050

Bonds of each atom but hydrogen, with their lengths:
O1: N2 1.220
N2: O1 1.220, O3 1.220, C4 1.503
O3: N2 1.220
C4: N2 1.503, C5 1.499, H14 1.085, H15 1.084
C5: C4 1.499, C6 1.394, C13 1.392
C6: C5 1.394, C7 1.388, H16 1.082
C7: C6 1.388, C8 1.390, H17 1.082
C8: C7 1.390, C9 1.392, H18 1.083
C9: C8 1.392, C10 1.484, C13 1.392
C10: C9 1.484, C11 1.467, O12 1.427, H19 1.084
C11: C10 1.467, O12 1.429, H20 1.084, H21 1.081
O12: C10 1.427, C11 1.429
C13: C5 1.392, C9 1.392, H22 1.082

Double bond: O1=N2
Aromatic bonds: C5:C6, C5:C13, C6:C7, C7:C8, C8:C9, C9:C13

SMILES: O=[N+]([O-])Cc1cccc([C@H]2CO2)c1

---

atom x y z
C1 -0.581 2.956 0.006
S2 -0.782 2.182 1.611
O3 0.590 1.900 2.120
C4 -1.458 0.599 1.058
C5 -1.919 0.309 -0.337
C6 -0.776 -0.207 -0.005
C7 0.418 -1.053 -0.260
C8 0.636 -1.951 0.959
C9 0.182 -1.889 -1.515
C10 1.639 -0.145 -0.444
H11 0.061 2.342 -0.622
H12 -0.112 3.918 0.198
H13 -1.556 3.099 -0.457
H14 -1.917 0.105 1.912
H15 -2.726 0.439 -1.033
H16 0.799 -1.345 1.850
H17 1.513 -2.578 0.800
H18 -0.224 -2.598 1.129
H19 1.065 -2.490 -1.733
H20 -0.667 -2.558 -1.383
H21 -0.015 -1.248 -2.374
H22 1.772 0.503 0.422
H23 2.529 -0.762 -0.569
H24 1.529 0.474 -1.335

Bonds of each atom but hydrogen, with their lengths:
C1: S2 1.793, H11 1.088, H12 1.087, H13 1.089
S2: C1 1.793, O3 1.490, C4 1.808
O3: S2 1.490
C4: S2 1.808, C5 1.498, C6 1.498, H14 1.088
C5: C4 1.498, C6 1.297, H15 1.074
C6: C4 1.498, C5 1.297, C7 1.485
C7: C6 1.485, C8 1.530, C9 1.526, C10 1.533
C8: C7 1.530, H16 1.090, H17 1.090, H18 1.090
C9: C7 1.526, H19 1.090, H20 1.089, H21 1.090
C10: C7 1.533, H22 1.090, H23 1.090, H24 1.090

Double bonds: S2=O3, C5=C6

SMILES: C[S@](=O)[C@H]1C=C1C(C)(C)C